Electron affinities of radicals, calculated (isolated molecules, 298.15 K, ±0.5 kcal/mol):

radical	anion	electron affinity (kcal/mol)
[NH]CCSCCc1ccccc1	[NH-]CCSCCc1ccccc1	31.5
CC[CH]C(=O)C[Si](C)(C)C	CC[CH-]C(=O)C[Si](C)(C)C	41.8
O=C([C]1CCC2CCNC2C1)c1cccc(Cl)c1	O=C(c1cccc(Cl)c1)[C-]1CCC2CCNC2C1	46.0
C#CCCc1cccc(C[O])c1	C#CCCc1cccc(C[O-])c1	51.8
CCCC(=O)[CH][Si](C)(C)C	CCCC(=O)[CH-][Si](C)(C)C	52.3
NS(=O)(=O)C1CCC(CCO)C1Nc1nc(C(=O)[CH]Br)n[nH]1	NS(=O)(=O)C1CCC(CCO)C1Nc1nc(C(=O)[CH-]Br)n[nH]1	60.8
NS(=O)(=O)[C]1CCC(CCO)C1Nc1nc(C(=O)CBr)n[nH]1	NS(=O)(=O)[C-]1CCC(CCO)C1Nc1nc(C(=O)CBr)n[nH]1	62.6
C#CCCC([O])(O)CC	C#CCCC([O-])(O)CC	64.4
COC(CN)[N]C(=O)c1ccccc1	COC(CN)[N-]C(=O)c1ccccc1	75.2
COC(=O)C=CC=NB([O])O	COC(=O)C=CC=NB([O-])O	77.1
[NH]C(=O)c1ccc(F)nc1	[NH-]C(=O)c1ccc(F)nc1	78.3
[C]#CCCc1cccc(CO)c1	[C-]#CCCc1cccc(CO)c1	79.6
[C]#CCCC(O)(O)CC	[C-]#CCCC(O)(O)CC	81.3
O=C(O)[CH]C(=O)[SiH3]	O=C(O)[CH-]C(=O)[SiH3]	81.8
NS(=O)(=O)C1CCC(CCO)C1[N]c1nc(C(=O)CBr)n[nH]1	NS(=O)(=O)C1CCC(CCO)C1[N-]c1nc(C(=O)CBr)n[nH]1	83.4
NS(=O)(=O)C1CCC(CCO)C1NC1=NC(C(=O)CBr)=N[N]1	NS(=O)(=O)C1CCC(CCO)C1Nc1nc(C(=O)CBr)n[n-]1	89.6
[NH]S(=O)(=O)C1CCC(CCO)C1Nc1nc(C(=O)CBr)n[nH]1	[NH-]S(=O)(=O)C1CCC(CCO)C1Nc1nc(C(=O)CBr)n[nH]1	99.2